Bonds broken and formed, calculated (isolated molecules, 298.15 K, bond dissociation enthalpies in kJ/mol, ±2 kJ/mol)

NC(=O)c1cnnc2ccccc12 + ammonia, N → urea, NC(N)=O + c1ccc2nnccc2c1: ΔH -16 kJ/mol
  broken: C-C in NC(=O)c1cnnc2ccccc12 407, N-H in ammonia, N 449
  formed: C-N in urea, NC(N)=O 406, C-H in c1ccc2nnccc2c1 466